## Bonds broken and formed, calculated (isolated molecules, 298.15 K, bond dissociation enthalpies in kcal/mol, ±0.6 kcal/mol)

CC(=O)NNc1cc(C(F)F)ncn1 + chloromethane, CCl → methane, C + CC(=O)NNc1cc(C(F)F)nc(Cl)n1: ΔH -5.5 kcal/mol
  broken: H-C in CC(=O)NNc1cc(C(F)F)ncn1 109.3, C-Cl in chloromethane, CCl 83.6
  formed: H-C in methane, C 104.7, C-Cl in CC(=O)NNc1cc(C(F)F)nc(Cl)n1 93.7